Electron affinities of radicals (calculated, isolated molecules, 298.15 K, from a machine-learned potential, ±1.9 kJ/mol)

{"radical": "[NH]NC1CCNCO1", "anion": "[NH-]NC1CCNCO1", "electron_affinity_kj_per_mol": 25}
{"radical": "NNC1CC[N]CO1", "anion": "NNC1CC[N-]CO1", "electron_affinity_kj_per_mol": 142}
{"radical": "[NH]CCC=NCO", "anion": "[NH-]CCC=NCO", "electron_affinity_kj_per_mol": 106}
{"radical": "NCCC=NC[O]", "anion": "NCCC=NC[O-]", "electron_affinity_kj_per_mol": 224}